Deprotonation enthalpies of NCc1ccc(S)[nH]1, computed (gas phase, 298.15 K, machine-learned potential, ±0.02 eV)

{"ion_formed": "NCc1ccc([S-])[nH]1", "atom": "S", "deprotonation_enthalpy_ev": 14.756}
{"ion_formed": "NCc1ccc(S)[n-]1", "atom": "N", "deprotonation_enthalpy_ev": 15.105}